Reaction thermochemistry, calculated (isolated molecules, 298.15 K, from a machine-learned potential, ±0.03 eV):

{"reaction": "O=C(CP(=O)(O)O)NCCl + water (O) -> O=C(CP(=O)(O)O)NCO + hydrogen chloride (Cl)", "type": "exchange of chlorine for hydroxyl", "reaction_enthalpy_ev": 0.020}
{"reaction": "O=C(CS)NCBr + ammonia (N) -> NCNC(=O)CS + hydrogen bromide (Br)", "type": "exchange of bromine for amino", "reaction_enthalpy_ev": 0.063}
{"reaction": "O=C(CS)NCC1CC1 + chlorine (ClCl) -> O=C(NCC1CC1)C(S)Cl + hydrogen chloride (Cl)", "type": "chlorination of a saturated carbon", "reaction_enthalpy_ev": -1.093}
{"reaction": "O=C(CS)NCCCO + methane (C) -> CCCNC(=O)CS + methanol (CO)", "type": "exchange of groups with methane", "reaction_enthalpy_ev": 0.433}
{"reaction": "O=C(CS)NCCO + water (O) -> ethanolamine (NCCO) + O=C(O)CS", "type": "hydrolysis of the C(=O)-N bond", "reaction_enthalpy_ev": 0.373}
{"reaction": "O=C(CS)NCCl + chlorine (ClCl) -> O=C(NCCl)C(S)Cl + hydrogen chloride (Cl)", "type": "chlorination of a saturated carbon", "reaction_enthalpy_ev": -1.063}